**Enthalpies of isomers (computed, isolated molecules, 298.15 K)**

**C11H16O2 (±0.2 kcal/mol)**

isomer: enthalpy above the lowest of these (kcal/mol)
C=C[C@@H](CC(C)=O)O/C=C\C(=C)C: 1.2
C=C[C@@H](CC(C)=O)O/C=C/C(=C)C: 0.0

**C8H4F3N (±0.5 kcal/mol)**

C#Cc1cncc(C(F)(F)F)c1: 39.0
N#Cc1ccccc1C(F)(F)F: 2.3
N#Cc1cccc(C(F)(F)F)c1: 0.1
N#Cc1ccc(C(F)(F)F)cc1: 0.0

**C13H16N4O4S (±0.9 kcal/mol)**

O=S(=O)(CC#CO[C@@H]1CCN[C@H]2OCC[C@@H]12)c1ccnnn1: 125.9
O=CC1(C=O)C[C@@H]2SCCCC[C@H]2O[C@H]1/C=N/c1nnno1: 85.5
COc1cc(/C=N/O)n(CNc2cccnc2)c1S(C)(=O)=O: 76.1
CC[C@@]1(CC=O)CN[C@H](N(C#N)C(=O)c2cc(OC)on2)S1: 70.7
N#C[C@@H]1[C@@H](OCCO)[C@@H](S(N)(=O)=O)C[C@@H]1C#Cc1cn[nH]c1: 70.0
C[C@@H]1CC[C@](C(=O)OCO)(C(/C=N/O)=N/c2cnccn2)S1: 52.6
COc1nc(CN)[nH]c1C(=O)Nc1ccccc1S(C)(=O)=O: 0.3
CS(=O)(=O)c1c[nH]c(OCCNC(=O)Nc2ccccc2)n1: 0.0

**C7H13N4O2P (±0.6 kcal/mol)**

COCC(=O)n1ncc(NP(C)C)n1: 29.6
CP(C)c1nnc(C(=O)NCCO)[nH]1: 0.0